Fish of single atoms of Al and O, Al8O7, calculated

Start (Å):
O 5.57 -0.02 -0.02
O 3.79 0.92 0.03
Al 2.02 1.72 -0.00
O 0.28 2.62 0.08
Al -1.13 1.68 0.01
Al -2.72 0.39 -0.06
O -4.18 -0.80 0.08
Al -5.56 -2.04 0.00
O -5.68 -0.07 -0.02
Al -5.50 1.97 -0.02
O -4.30 0.88 -0.16
Al -1.26 -1.67 -0.00
Al 0.36 -2.70 -0.03
Al 2.00 -1.68 0.08
O 3.83 -0.78 0.01

Relaxed: Al8O7
Energy released: 30.6 eV, ±2%

---

Heart of single atoms of O, O20

Start (Å):
O 0.00 1.49 -0.07
O 0.54 2.70 -0.05
O 1.83 3.30 -0.00
O 3.09 3.23 -0.01
O 4.07 2.34 -0.01
O 4.50 1.06 0.07
O 4.02 -0.24 -0.01
O 3.23 -1.23 -0.07
O 2.28 -2.21 0.02
O 1.16 -3.17 0.15
O 0.33 -4.21 -0.00
O -1.13 -3.17 -0.03
O -2.25 -2.25 -0.07
O -3.25 -1.25 -0.08
O -4.00 -0.31 -0.02
O -4.55 0.98 0.04
O -4.31 2.29 0.04
O -3.10 3.26 0.01
O -1.79 3.20 0.02
O -0.69 2.58 0.10

Relaxed: 2 O3 and 7 O2
Energy released: 4246 kJ/mol, ±2%

Relaxed positions (Å):
O -0.04 1.84 -0.01
O 0.53 3.16 0.04
O 3.25 4.30 0.05
O 4.42 4.59 0.04
O 6.54 2.29 0.00
O 7.04 1.13 0.17
O 6.25 0.15 0.04
O 4.44 -2.23 -0.09
O 3.58 -3.08 -0.06
O 1.43 -5.09 0.15
O 0.82 -6.13 0.06
O -1.74 -4.32 -0.05
O -2.66 -3.54 -0.07
O -4.92 -1.58 -0.11
O -5.78 -0.73 -0.09
O -7.25 1.93 0.03
O -7.16 3.14 0.05
O -4.53 4.86 -0.10
O -3.33 4.69 -0.14
O -0.90 3.00 0.07

Heated to 2200 K, 1.5 ps at each temperature: O3, 8 O2 (oxygen) and O

---

Heart of single atoms of Si, Si20

Start (Å):
Si (-0.02, 2.14, 0.07); Si (0.93, 3.92, 0.00); Si (2.63, 4.90, -0.07); Si (4.68, 4.73, 0.04); Si (6.05, 3.47, 0.04); Si (6.72, 1.54, 0.02); Si (6.00, -0.34, -0.01); Si (4.75, -2.00, 0.08); Si (3.39, -3.37, -0.03); Si (1.81, -4.65, -0.00); Si (0.32, -6.20, -0.06); Si (-1.88, -4.62, -0.03); Si (-3.30, -3.19, 0.00); Si (-4.68, -1.95, -0.03); Si (-6.04, -0.32, -0.02); Si (-6.65, 1.46, -0.04); Si (-6.16, 3.48, -0.07); Si (-4.65, 4.78, 0.00); Si (-2.71, 4.95, 0.07); Si (-0.99, 3.79, 0.04)

Relaxed: Si20
Energy released: 31.1 eV, ±2%

Relaxed positions (Å):
Si (-0.90, -0.49, -1.74); Si (0.39, 2.03, 0.66); Si (2.10, 3.28, 1.53); Si (3.29, 5.01, 2.24); Si (4.39, 2.97, 1.99); Si (5.54, 1.01, 1.72); Si (3.29, 0.93, 1.39); Si (1.90, 0.77, -0.60); Si (1.41, -0.92, -2.23); Si (0.89, -1.59, -0.09); Si (1.13, 0.18, 1.88); Si (0.04, -1.94, 2.03); Si (-2.41, -2.34, -1.24); Si (-3.92, -0.94, 0.29); Si (-1.57, -0.84, 0.64); Si (-3.54, -0.50, -2.15); Si (-4.27, 1.45, -3.07); Si (-3.98, 1.42, -0.61); Si (-1.66, 1.47, -0.15); Si (-1.92, 1.58, -2.50)

---

House of single atoms of O and P, P8O8

Start (Å):
O (-3.85, 0.10, 0.06); P (-2.09, -0.04, -0.02); O (-0.27, -0.00, 0.12); P (1.62, 0.02, -0.10); O (3.50, 0.05, -0.07); P (3.89, 1.36, 0.12); O (3.93, 3.21, 0.11); P (3.84, 4.95, 0.06); O (2.74, 6.21, -0.14); P (1.47, 7.68, 0.06); O (0.13, 8.90, -0.01); P (-1.08, 7.94, 0.06); O (-2.40, 6.71, 0.00); P (-3.70, 5.38, 0.07); O (-3.71, 3.64, 0.02); P (-3.92, 1.81, -0.03)

Relaxed: P6O5 and P2O3
Energy released: 1978 kJ/mol, ±2%

Relaxed positions (Å):
O -4.81 2.84 0.07
P -2.44 2.04 -1.56
O -0.90 1.68 -1.11
P 0.35 2.81 -1.06
O 4.29 2.73 0.09
P 3.93 3.27 1.40
O 3.44 4.84 1.26
P 2.61 5.79 0.24
O 2.03 5.00 -0.86
P 0.58 2.90 1.18
O 0.52 4.61 1.53
P -1.07 4.21 1.69
O -1.73 4.60 0.26
P -1.06 4.56 -1.30
O -2.19 3.63 -2.01
P -3.45 2.41 0.48

---

Ladder of single atoms of C and O, C12O5

Start (Å):
C -0.16 -0.04 0.04
O 0.02 1.25 -0.05
C -0.07 2.74 -0.06
C -0.01 4.03 -0.06
O -0.02 5.54 0.07
O 0.00 6.90 0.06
C -0.00 8.24 -0.07
C 2.91 0.01 -0.08
C 2.95 1.39 0.01
C 2.84 2.72 -0.04
C 2.95 4.08 0.03
C 2.94 5.42 -0.06
C 2.97 6.91 -0.08
O 2.97 8.26 -0.05
C 1.48 1.47 0.01
C 1.35 4.38 -0.01
O 1.41 7.08 0.06

Relaxed: C10O3 and 2 CO (carbon monoxide)
Energy released: 922 kcal/mol, ±2%

Relaxed positions (Å):
C (-1.58, -1.29, -0.37); O (-1.41, -0.32, 0.18); C (0.12, 3.18, 0.14); C (0.68, 4.48, 0.48); O (0.35, 5.16, 1.42); O (-1.46, 7.21, -0.47); C (-0.65, 7.92, -0.12); C (1.75, 1.25, -0.18); C (2.84, 2.05, 0.07); C (3.44, 3.13, -0.06); C (3.28, 4.53, -0.13); C (4.26, 5.44, 0.04); C (4.25, 6.76, 0.05); O (4.49, 7.89, 0.10); C (0.73, 2.09, 0.16); C (1.84, 5.01, -0.41); O (1.62, 5.88, -1.20)

Heated to 2200 K, 1.5 ps at each temperature: C9O2 and 3 CO

---

Ladder of single atoms of Mg and O, Mg11O6

Start (Å):
O (0.03, 0.06, -0.02); O (-0.00, 2.00, -0.01); O (-0.06, 4.25, -0.02); Mg (0.06, 6.27, -0.04); Mg (-0.01, 8.48, 0.05); O (0.02, 10.50, 0.05); O (0.08, 12.66, -0.11); Mg (4.53, 0.04, 0.05); Mg (4.39, 2.09, 0.03); Mg (4.36, 4.23, 0.02); Mg (4.52, 6.37, 0.01); Mg (4.46, 8.51, 0.03); Mg (4.29, 10.53, -0.02); Mg (4.46, 12.66, -0.02); O (2.27, 2.39, -0.02); Mg (2.20, 6.66, -0.08); Mg (2.18, 10.66, -0.08)

Relaxed: Mg11O4 and O2 (oxygen)
Energy released: 3415 kJ/mol, ±2%

Relaxed positions (Å):
O 3.28 -0.49 0.07
O 2.76 0.60 0.06
O -0.88 6.25 -0.06
Mg -1.92 7.72 -0.06
Mg -2.43 10.47 -0.06
O -1.90 12.19 -0.04
O 1.49 12.71 -0.01
Mg 7.55 -3.17 0.02
Mg 6.77 -0.30 -0.00
Mg 5.38 3.00 -0.02
Mg 3.86 5.38 -0.03
Mg 2.92 8.22 -0.02
Mg 2.12 10.98 -0.01
Mg 2.10 14.53 0.02
O 6.20 1.40 -0.01
Mg 0.84 5.75 -0.05
Mg -0.37 13.13 -0.02

Heated to 2200 K, 1.5 ps at each temperature: Mg5O2, Mg3O, Mg2O, O2 (oxygen) and Mg